Enthalpies of homolysis, computed (isolated molecules, 298.15 K, ±0.5 kcal/mol)

CCCC(=O)N(C)C:

{"bond": "C-C", "radicals_formed": "methyl radical ([CH3]) + [CH2]CC(=O)N(C)C", "enthalpy_of_homolysis_kcal_per_mol": 89.6}
{"bond": "C-C", "radicals_formed": "ethyl radical ([CH2]C) + [CH2]C(=O)N(C)C", "enthalpy_of_homolysis_kcal_per_mol": 85.9}
{"bond": "C-C", "radicals_formed": "[CH2]CC + CN(C)[C]=O", "enthalpy_of_homolysis_kcal_per_mol": 84.8}
{"bond": "C-N", "radicals_formed": "CCC[C]=O + C[N]C", "enthalpy_of_homolysis_kcal_per_mol": 89.8}
{"bond": "C-N", "radicals_formed": "CCCC(=O)[N]C + methyl radical ([CH3])", "enthalpy_of_homolysis_kcal_per_mol": 88.2}
{"bond": "C-H", "radicals_formed": "[CH2]CCC(=O)N(C)C + hydrogen atom ([H])", "enthalpy_of_homolysis_kcal_per_mol": 101.3}
{"bond": "C-H", "radicals_formed": "C[CH]CC(=O)N(C)C + hydrogen atom ([H])", "enthalpy_of_homolysis_kcal_per_mol": 99.0}
{"bond": "C-H", "radicals_formed": "CC[CH]C(=O)N(C)C + hydrogen atom ([H])", "enthalpy_of_homolysis_kcal_per_mol": 94.7}
{"bond": "C-H", "radicals_formed": "[CH2]N(C)C(=O)CCC + hydrogen atom ([H])", "enthalpy_of_homolysis_kcal_per_mol": 93.1}

CC1CCCC(O)O1:

{"bond": "C-C", "radicals_formed": "methyl radical ([CH3]) + OC1CCC[CH]O1", "enthalpy_of_homolysis_kcal_per_mol": 89.3}
{"bond": "C-O", "radicals_formed": "CC1CCC[CH]O1 + hydroxyl radical ([OH])", "enthalpy_of_homolysis_kcal_per_mol": 99.6}
{"bond": "C-H", "radicals_formed": "[CH2]C1CCCC(O)O1 + hydrogen atom ([H])", "enthalpy_of_homolysis_kcal_per_mol": 102.8}
{"bond": "C-H", "radicals_formed": "C[C]1CCCC(O)O1 + hydrogen atom ([H])", "enthalpy_of_homolysis_kcal_per_mol": 95.6}
{"bond": "C-H", "radicals_formed": "CC1[CH]CCC(O)O1 + hydrogen atom ([H])", "enthalpy_of_homolysis_kcal_per_mol": 100.5}
{"bond": "C-H", "radicals_formed": "CC1C[CH]CC(O)O1 + hydrogen atom ([H])", "enthalpy_of_homolysis_kcal_per_mol": 99.6}
{"bond": "C-H", "radicals_formed": "CC1CC[CH]C(O)O1 + hydrogen atom ([H])", "enthalpy_of_homolysis_kcal_per_mol": 101.2}
{"bond": "C-H", "radicals_formed": "CC1CCC[C](O)O1 + hydrogen atom ([H])", "enthalpy_of_homolysis_kcal_per_mol": 94.1}
{"bond": "O-H", "radicals_formed": "CC1CCCC([O])O1 + hydrogen atom ([H])", "enthalpy_of_homolysis_kcal_per_mol": 106.0}

CSC(C)CC(N)=O:

{"bond": "C-S", "radicals_formed": "methyl radical ([CH3]) + CC([S])CC(N)=O", "enthalpy_of_homolysis_kcal_per_mol": 74.3}
{"bond": "C-S", "radicals_formed": "C[S] + C[CH]CC(N)=O", "enthalpy_of_homolysis_kcal_per_mol": 72.2}
{"bond": "C-C", "radicals_formed": "CS[CH]CC(N)=O + methyl radical ([CH3])", "enthalpy_of_homolysis_kcal_per_mol": 82.1}
{"bond": "C-C", "radicals_formed": "C[CH]SC + [CH2]C(N)=O", "enthalpy_of_homolysis_kcal_per_mol": 79.5}
{"bond": "C-C", "radicals_formed": "[CH2]C(C)SC + N[C]=O", "enthalpy_of_homolysis_kcal_per_mol": 86.7}
{"bond": "C-N", "radicals_formed": "CSC(C)C[C]=O + amino radical ([NH2])", "enthalpy_of_homolysis_kcal_per_mol": 98.9}
{"bond": "C-H", "radicals_formed": "[CH2]SC(C)CC(N)=O + hydrogen atom ([H])", "enthalpy_of_homolysis_kcal_per_mol": 93.5}
{"bond": "C-H", "radicals_formed": "CS[C](C)CC(N)=O + hydrogen atom ([H])", "enthalpy_of_homolysis_kcal_per_mol": 91.2}
{"bond": "C-H", "radicals_formed": "[CH2]C(CC(N)=O)SC + hydrogen atom ([H])", "enthalpy_of_homolysis_kcal_per_mol": 101.3}
{"bond": "C-H", "radicals_formed": "CSC(C)[CH]C(N)=O + hydrogen atom ([H])", "enthalpy_of_homolysis_kcal_per_mol": 92.6}
{"bond": "N-H", "radicals_formed": "CSC(C)CC([NH])=O + hydrogen atom ([H])", "enthalpy_of_homolysis_kcal_per_mol": 113.0}

CN1CCN=N1:

{"bond": "C-N", "radicals_formed": "methyl radical ([CH3]) + C1CN=N[N]1", "enthalpy_of_homolysis_kcal_per_mol": 77.7}
{"bond": "C-H", "radicals_formed": "[CH2]N1CCN=N1 + hydrogen atom ([H])", "enthalpy_of_homolysis_kcal_per_mol": 93.2}
{"bond": "C-H", "radicals_formed": "CN1[CH]CN=N1 + hydrogen atom ([H])", "enthalpy_of_homolysis_kcal_per_mol": 89.8}
{"bond": "C-H", "radicals_formed": "CN1C[CH]N=N1 + hydrogen atom ([H])", "enthalpy_of_homolysis_kcal_per_mol": 82.3}

O=CCNC(=O)CS:

{"bond": "C-C", "radicals_formed": "formyl radical ([CH]=O) + [CH2]NC(=O)CS", "enthalpy_of_homolysis_kcal_per_mol": 77.1}
{"bond": "C-N", "radicals_formed": "[CH2]C=O + [NH]C(=O)CS", "enthalpy_of_homolysis_kcal_per_mol": 90.9}
{"bond": "C-N", "radicals_formed": "[NH]CC=O + O=[C]CS", "enthalpy_of_homolysis_kcal_per_mol": 98.5}
{"bond": "C-C", "radicals_formed": "O=[C]NCC=O + [CH2]S", "enthalpy_of_homolysis_kcal_per_mol": 82.3}
{"bond": "C-S", "radicals_formed": "[CH2]C(=O)NCC=O + sulfanyl radical ([SH])", "enthalpy_of_homolysis_kcal_per_mol": 70.9}
{"bond": "C-H", "radicals_formed": "O=[C]CNC(=O)CS + hydrogen atom ([H])", "enthalpy_of_homolysis_kcal_per_mol": 90.6}
{"bond": "C-H", "radicals_formed": "O=C[CH]NC(=O)CS + hydrogen atom ([H])", "enthalpy_of_homolysis_kcal_per_mol": 80.4}
{"bond": "N-H", "radicals_formed": "O=CC[N]C(=O)CS + hydrogen atom ([H])", "enthalpy_of_homolysis_kcal_per_mol": 111.4}
{"bond": "C-H", "radicals_formed": "O=CCNC(=O)[CH]S + hydrogen atom ([H])", "enthalpy_of_homolysis_kcal_per_mol": 85.3}
{"bond": "S-H", "radicals_formed": "O=CCNC(=O)C[S] + hydrogen atom ([H])", "enthalpy_of_homolysis_kcal_per_mol": 87.0}

CCCC(Cl)C1CC1:

{"bond": "C-C", "radicals_formed": "methyl radical ([CH3]) + [CH2]CC(Cl)C1CC1", "enthalpy_of_homolysis_kcal_per_mol": 89.7}
{"bond": "C-C", "radicals_formed": "ethyl radical ([CH2]C) + [CH2]C(Cl)C1CC1", "enthalpy_of_homolysis_kcal_per_mol": 89.0}
{"bond": "C-C", "radicals_formed": "[CH2]CC + Cl[CH]C1CC1", "enthalpy_of_homolysis_kcal_per_mol": 86.4}
{"bond": "C-Cl", "radicals_formed": "CCC[CH]C1CC1 + chlorine atom ([Cl])", "enthalpy_of_homolysis_kcal_per_mol": 84.2}
{"bond": "C-C", "radicals_formed": "CCC[CH]Cl + [CH]1CC1", "enthalpy_of_homolysis_kcal_per_mol": 97.7}
{"bond": "C-H", "radicals_formed": "[CH2]CCC(Cl)C1CC1 + hydrogen atom ([H])", "enthalpy_of_homolysis_kcal_per_mol": 101.2}
{"bond": "C-H", "radicals_formed": "C[CH]CC(Cl)C1CC1 + hydrogen atom ([H])", "enthalpy_of_homolysis_kcal_per_mol": 98.9}
{"bond": "C-H", "radicals_formed": "CC[CH]C(Cl)C1CC1 + hydrogen atom ([H])", "enthalpy_of_homolysis_kcal_per_mol": 99.3}
{"bond": "C-H", "radicals_formed": "CCC[C](Cl)C1CC1 + hydrogen atom ([H])", "enthalpy_of_homolysis_kcal_per_mol": 95.1}
{"bond": "C-H", "radicals_formed": "CCCC(Cl)[C]1CC1 + hydrogen atom ([H])", "enthalpy_of_homolysis_kcal_per_mol": 105.9}
{"bond": "C-H", "radicals_formed": "CCCC(Cl)C1[CH]C1 + hydrogen atom ([H])", "enthalpy_of_homolysis_kcal_per_mol": 109.3}

CC(=O)NC(C)(C)CN:

{"bond": "C-C", "radicals_formed": "methyl radical ([CH3]) + CC(C)(CN)N[C]=O", "enthalpy_of_homolysis_kcal_per_mol": 87.1}
{"bond": "C-N", "radicals_formed": "acetyl radical (C[C]=O) + CC(C)([NH])CN", "enthalpy_of_homolysis_kcal_per_mol": 96.6}
{"bond": "C-N", "radicals_formed": "CC([NH])=O + C[C](C)CN", "enthalpy_of_homolysis_kcal_per_mol": 96.7}
{"bond": "C-C", "radicals_formed": "C[C](CN)NC(C)=O + methyl radical ([CH3])", "enthalpy_of_homolysis_kcal_per_mol": 83.6}
{"bond": "C-C", "radicals_formed": "C[C](C)NC(C)=O + [CH2]N", "enthalpy_of_homolysis_kcal_per_mol": 79.4}
{"bond": "C-N", "radicals_formed": "[CH2]C(C)(C)NC(C)=O + amino radical ([NH2])", "enthalpy_of_homolysis_kcal_per_mol": 89.3}
{"bond": "C-H", "radicals_formed": "[CH2]C(=O)NC(C)(C)CN + hydrogen atom ([H])", "enthalpy_of_homolysis_kcal_per_mol": 98.3}
{"bond": "N-H", "radicals_formed": "CC(=O)[N]C(C)(C)CN + hydrogen atom ([H])", "enthalpy_of_homolysis_kcal_per_mol": 108.6}
{"bond": "C-H", "radicals_formed": "[CH2]C(C)(CN)NC(C)=O + hydrogen atom ([H])", "enthalpy_of_homolysis_kcal_per_mol": 103.3}
{"bond": "C-H", "radicals_formed": "CC(=O)NC(C)(C)[CH]N + hydrogen atom ([H])", "enthalpy_of_homolysis_kcal_per_mol": 95.2}
{"bond": "N-H", "radicals_formed": "CC(=O)NC(C)(C)C[NH] + hydrogen atom ([H])", "enthalpy_of_homolysis_kcal_per_mol": 100.2}

CCCC(C)C(C)C:

{"bond": "C-C", "radicals_formed": "methyl radical ([CH3]) + [CH2]CC(C)C(C)C", "enthalpy_of_homolysis_kcal_per_mol": 89.1}
{"bond": "C-C", "radicals_formed": "ethyl radical ([CH2]C) + [CH2]C(C)C(C)C", "enthalpy_of_homolysis_kcal_per_mol": 87.6}
{"bond": "C-C", "radicals_formed": "[CH2]CC + C[CH]C(C)C", "enthalpy_of_homolysis_kcal_per_mol": 85.9}
{"bond": "C-C", "radicals_formed": "CCC[CH]C(C)C + methyl radical ([CH3])", "enthalpy_of_homolysis_kcal_per_mol": 86.7}
{"bond": "C-C", "radicals_formed": "C[CH]CCC + isopropyl radical (C[CH]C)", "enthalpy_of_homolysis_kcal_per_mol": 84.1}
{"bond": "C-C", "radicals_formed": "C[CH]C(C)CCC + methyl radical ([CH3])", "enthalpy_of_homolysis_kcal_per_mol": 86.6}
{"bond": "C-H", "radicals_formed": "[CH2]CCC(C)C(C)C + hydrogen atom ([H])", "enthalpy_of_homolysis_kcal_per_mol": 101.3}
{"bond": "C-H", "radicals_formed": "C[CH]CC(C)C(C)C + hydrogen atom ([H])", "enthalpy_of_homolysis_kcal_per_mol": 98.2}
{"bond": "C-H", "radicals_formed": "CC[CH]C(C)C(C)C + hydrogen atom ([H])", "enthalpy_of_homolysis_kcal_per_mol": 98.1}
{"bond": "C-H", "radicals_formed": "CCC[C](C)C(C)C + hydrogen atom ([H])", "enthalpy_of_homolysis_kcal_per_mol": 96.5}
{"bond": "C-H", "radicals_formed": "[CH2]C(CCC)C(C)C + hydrogen atom ([H])", "enthalpy_of_homolysis_kcal_per_mol": 100.7}
{"bond": "C-H", "radicals_formed": "CCCC(C)[C](C)C + hydrogen atom ([H])", "enthalpy_of_homolysis_kcal_per_mol": 95.6}
{"bond": "C-H", "radicals_formed": "[CH2]C(C)C(C)CCC + hydrogen atom ([H])", "enthalpy_of_homolysis_kcal_per_mol": 101.1}